Conformers (computed, isolated molecules, atoms numbered as in the SMILES, hydrogens last, ±0.4 kJ/mol)

C=CC/C(Cl)=N/C

conformer,shape,relative energy (kJ/mol)
1,C1-C2-C3-C4 116°; C2-C3-C4-Cl5 -72°,0.00
2,C1-C2-C3-C4 -118°; C2-C3-C4-Cl5 -66°,0.00
3,C1-C2-C3-C4 -10°; C2-C3-C4-Cl5 -76°,2.77

C=CC/C(Cl)=N\C

conformer,shape,relative energy (kJ/mol)
1,C1-C2-C3-C4 -5°; C2-C3-C4-Cl5 -91°,0.00
2,C1-C2-C3-C4 -115°; C2-C3-C4-Cl5 79°,3.04

N[C@H](B(O)O)[C@](Cl)(C=O)S(=O)(=O)[C@H]1CS[C@H](Br)O1

conformer,shape,relative energy (kJ/mol)
1,H19-N1-C2-B3 -168°; N1-C2-B3-O4 109°; C2-B3-O4-H22 -175°; C2-B3-O5-H23 -15°; N1-C2-C6-Cl7 60°,0.00
2,H19-N1-C2-B3 34°; N1-C2-B3-O4 -28°; C2-B3-O4-H22 179°; C2-B3-O5-H23 11°; N1-C2-C6-Cl7 57°,2.13
3,H19-N1-C2-B3 -30°; N1-C2-B3-O4 15°; C2-B3-O4-H22 178°; C2-B3-O5-H23 179°; N1-C2-C6-Cl7 -55°,5.00
4,H19-N1-C2-B3 -27°; N1-C2-B3-O4 4°; C2-B3-O4-H22 177°; C2-B3-O5-H23 174°; N1-C2-C6-Cl7 -51°,14.28
5,H19-N1-C2-B3 -37°; N1-C2-B3-O4 174°; C2-B3-O4-H22 174°; C2-B3-O5-H23 178°; N1-C2-C6-Cl7 -55°,14.30

N[C@H](B(O)O)[C@](Cl)(C=O)S(=O)(=O)[C@@H]1CS[C@H](Br)O1

conformer,shape,relative energy (kJ/mol)
1,H19-N1-C2-B3 -175°; N1-C2-B3-O4 -58°; C2-B3-O4-H22 -15°; C2-B3-O5-H23 -178°; N1-C2-C6-Cl7 57°; hydrogen bond N1-H···O9 2.30 Å,0.00
2,H19-N1-C2-B3 -40°; N1-C2-B3-O4 156°; C2-B3-O4-H22 10°; C2-B3-O5-H23 -24°; N1-C2-C6-Cl7 -50°; hydrogen bond O4-H···O9 2.06 Å; hydrogen bond O5-H···O18 2.07 Å,6.11
3,H19-N1-C2-B3 51°; N1-C2-B3-O4 139°; C2-B3-O4-H22 12°; C2-B3-O5-H23 179°; N1-C2-C6-Cl7 50°,14.32
4,H19-N1-C2-B3 -154°; N1-C2-B3-O4 -30°; C2-B3-O4-H22 180°; C2-B3-O5-H23 -180°; N1-C2-C6-Cl7 162°,37.63

N[C@H](B(O)O)[C@](Cl)(C=O)S(=O)(=O)[C@@H]1CS[C@@H](Br)O1

conformer,shape,relative energy (kJ/mol)
1,H19-N1-C2-B3 -30°; N1-C2-B3-O4 -9°; C2-B3-O4-H22 179°; C2-B3-O5-H23 10°; N1-C2-C6-Cl7 -52°; hydrogen bond O5-H···O9 1.97 Å,0.00
2,H19-N1-C2-B3 -2°; N1-C2-B3-O4 -16°; C2-B3-O4-H22 176°; C2-B3-O5-H23 12°; N1-C2-C6-Cl7 62°; hydrogen bond N1-H···O4 2.22 Å; hydrogen bond O5-H···O12 2.00 Å,8.98
3,H19-N1-C2-B3 80°; N1-C2-B3-O4 -177°; C2-B3-O4-H22 -175°; C2-B3-O5-H23 -1°; N1-C2-C6-Cl7 -55°; hydrogen bond O5-H···N1 2.15 Å,12.92
4,H19-N1-C2-B3 49°; N1-C2-B3-O4 -30°; C2-B3-O4-H22 180°; C2-B3-O5-H23 9°; N1-C2-C6-Cl7 54°; hydrogen bond O5-H···O12 2.21 Å,20.28
5,H19-N1-C2-B3 176°; N1-C2-B3-O4 -25°; C2-B3-O4-H22 -178°; C2-B3-O5-H23 178°; N1-C2-C6-Cl7 -44°,26.19

N[C@H](B(O)O)[C@@](Cl)(C=O)S(=O)(=O)[C@H]1CS[C@H](Br)O1

conformer,shape,relative energy (kJ/mol)
1,H19-N1-C2-B3 -168°; N1-C2-B3-O4 -163°; C2-B3-O4-H22 -179°; C2-B3-O5-H23 -2°; N1-C2-C6-Cl7 54°; hydrogen bond N1-H···O11 2.26 Å; hydrogen bond O5-H···N1 2.15 Å,0.00
2,H19-N1-C2-B3 78°; N1-C2-B3-O4 20°; C2-B3-O4-H22 -3°; C2-B3-O5-H23 -179°; N1-C2-C6-Cl7 65°; hydrogen bond N1-H···O18 2.30 Å; hydrogen bond O4-H···N1 2.16 Å,9.97
3,H19-N1-C2-B3 -157°; N1-C2-B3-O4 42°; C2-B3-O4-H22 178°; C2-B3-O5-H23 1°; N1-C2-C6-Cl7 -63°; hydrogen bond N1-H···O4 2.20 Å; hydrogen bond O5-H···O12 1.79 Å,12.99
4,H19-N1-C2-B3 170°; N1-C2-B3-O4 -23°; C2-B3-O4-H22 -179°; C2-B3-O5-H23 8°; N1-C2-C6-Cl7 -164°; hydrogen bond N1-H···O9 2.24 Å,17.64
5,H19-N1-C2-B3 138°; N1-C2-B3-O4 172°; C2-B3-O4-H22 178°; C2-B3-O5-H23 -2°; N1-C2-C6-Cl7 58°; hydrogen bond N1-H···O12 2.22 Å; hydrogen bond O5-H···N1 2.11 Å,21.74